Calculated heats of reaction (isolated molecules, 298.15 K, from a machine-learned potential, ±0.8 kcal/mol)

reaction: type | ΔH (kcal/mol) | Gibbs energy of reaction (kcal/mol) | log10 K
CCCOc1cccc(S(C)(=O)=O)c1 + chlorine, ClCl ⇌ CCCOc1cccc(S(C)(=O)=O)c1Cl + hydrogen chloride, Cl: chlorination of the aromatic ring | -23.5 | -22.5 | 16.5
CCCOc1cccc(S(C)(=O)=O)c1 + methane, C ⇌ ethane, CC + CCOc1cccc(S(C)(=O)=O)c1: exchange of groups with methane | 2.7 | 1.7 | -1.3
CCCOc1cccc(S(C)(=O)=O)c1 + chlorine, ClCl ⇌ CCCOc1cccc(S(=O)(=O)CCl)c1 + hydrogen chloride, Cl: chlorination of a saturated carbon | -23.4 | -22.6 | 16.6
CCCOc1cccc(S(C)(=O)=O)c1 + methane, C ⇌ propane, CCC + COc1cccc(S(C)(=O)=O)c1: exchange of groups with methane | 6.0 | 4.4 | -3.2
CCCOc1cccc(S(C)(=O)=O)c1 + nitric acid, O[N+](=O)[O-] ⇌ CCCOc1cc([N+](=O)[O-])cc(S(C)(=O)=O)c1 + water, O: nitration of the aromatic ring with nitric acid | -28.2 | -26.7 | 19.6
CCCOc1cccc(S(C)(=O)=O)c1 + chlorine, ClCl ⇌ CC(Cl)COc1cccc(S(C)(=O)=O)c1 + hydrogen chloride, Cl: chlorination of a saturated carbon | -30.2 | -29.3 | 21.5
CCCOc1cccc(S(C)(=O)=O)c1 + chlorine, ClCl ⇌ CCCOc1cc(S(C)(=O)=O)ccc1Cl + hydrogen chloride, Cl: chlorination of the aromatic ring | -27.6 | -27.0 | 19.8
CCCOc1cccc(S(C)(=O)=O)c1 + nitric acid, O[N+](=O)[O-] ⇌ CCCOc1ccc([N+](=O)[O-])c(S(C)(=O)=O)c1 + water, O: nitration of the aromatic ring with nitric acid | -23.5 | -21.6 | 15.9